Computed proton affinities (isolated molecules, 298.15 K, ±2 kJ/mol):

NCNC(=O)OC[N+](=O)[O-]:

ion formed,atom,proton affinity (kJ/mol)
[NH3+]CNC(=O)OC[N+](=O)[O-],N,900
NCNC(=[OH+])OC[N+](=O)[O-],O,873

CC(C)(C)CC(N)CC1CC1:

ion formed,atom,proton affinity (kJ/mol)
CC(C)(C)CC([NH3+])CC1CC1,N,959

O=C(O)CC=Cc1cccc(F)c1:

ion formed,atom,proton affinity (kJ/mol)
OC(=[OH+])CC=Cc1cccc(F)c1,O,821